# Calculated conformers of C=C[C@H](S/C=C/COC)[N+](=O)[O-] (gas phase, atoms numbered as in the SMILES, hydrogens last, ±0.1 kcal/mol)

conformer: shape | relative energy (kcal/mol)
1: C1-C2-C3-S4 -118°; C2-C3-S4-C5 176°; C3-S4-C5-C6 132°; C5-C6-C7-O8 -1°; C6-C7-O8-C9 178° | 0.00
2: C1-C2-C3-S4 -118°; C2-C3-S4-C5 -50°; C3-S4-C5-C6 134°; C5-C6-C7-O8 126°; C6-C7-O8-C9 175° | 0.50
3: C1-C2-C3-S4 -117°; C2-C3-S4-C5 -179°; C3-S4-C5-C6 126°; C5-C6-C7-O8 -125°; C6-C7-O8-C9 -177° | 0.84